Calculated electron affinities of radicals (isolated molecules, 298.15 K, ±0.02 eV)

| radical | anion | electron affinity (eV) |
| --- | --- | --- |
| CC1CCN([O])C(=O)C1 | CC1CCN([O-])C(=O)C1 | 1.508 |
| CC1[CH]C(=O)N(O)CC1 | CC1[CH-]C(=O)N(O)CC1 | 1.845 |